Geometry, calculated (gas phase, Å, at the energy minimum)

C#C/C=N/COC(C)=O, C6H7NO2:

Rotational constants (GHz): 3.369, 0.842, 0.769

16
C#C/C=N/COC(C)=O C6H7NO2
O 0.25 -2.07 0.30
H -1.72 -1.32 -0.67
C 0.60 -1.10 2.48
C 1.37 2.36 -3.09
H 1.87 2.92 -3.84
C 0.78 1.72 -2.26
H -0.17 -1.19 3.24
C 0.13 0.98 -1.22
H -2.59 0.14 -0.15
C -1.62 -0.29 -0.34
C -0.02 -1.23 1.12
N -1.01 0.45 -1.41
H 1.35 -1.88 2.61
O -0.94 -0.26 0.92
H 0.67 0.91 -0.28
H 1.05 -0.12 2.58

C#C/C=N\COC(C)=O, C6H7NO2:

Rotational constants (GHz): 4.769, 0.759, 0.748

16
C#C/C=N\COC(C)=O C6H7NO2
C -1.91 -1.46 -3.03
C 0.13 0.20 -0.64
H 2.18 0.08 3.30
N -1.20 0.61 -0.26
O 0.51 -0.99 1.67
H 1.62 1.66 2.71
H 3.01 0.90 1.95
H 0.41 0.64 -1.59
C 2.05 0.70 2.42
C -2.04 -0.72 -2.09
H 0.20 -0.89 -0.68
O 1.06 0.71 0.30
H -3.18 0.47 -0.69
C 1.12 0.03 1.46
H -1.79 -2.10 -3.87
C -2.17 0.16 -0.96

C#C/C=N/COC(F)(F)F, C5H4F3NO:

Rotational constants (GHz): 3.182, 0.662, 0.612

14
C#C/C=N/COC(F)(F)F C5H4F3NO
H -0.79 -1.01 -0.12
C 1.32 0.47 -0.26
C 1.08 -0.21 1.98
C -3.01 -0.15 -2.34
H 1.48 1.43 0.23
H 2.17 0.26 -0.91
F 2.04 0.58 2.46
C -0.81 -0.24 -0.89
N 0.15 0.57 -1.07
F -0.07 0.47 2.10
C -1.99 -0.16 -1.70
F 1.01 -1.29 2.73
H -3.90 -0.13 -2.92
O 1.32 -0.59 0.72

C#C/C=N\COC(F)(F)F, C5H4F3NO:

Rotational constants (GHz): 3.282, 0.654, 0.617

14
C#C/C=N\COC(F)(F)F C5H4F3NO
H -0.13 -0.69 0.52
F 0.15 1.83 3.26
C -0.51 -2.12 -2.36
N 0.35 0.90 -0.77
C -0.03 -1.04 -2.14
C 0.31 0.92 2.32
H -0.94 -3.07 -2.56
H 1.17 0.70 -2.61
F 1.56 0.97 1.88
C 0.54 0.25 -1.85
C -0.50 0.29 0.22
O -0.60 1.14 1.36
H -1.52 0.20 -0.15
F 0.16 -0.29 2.89

C#C/C=N/Cc1ccc([N+](=O)[O-])cc1, C10H8N2O2:

Rotational constants (GHz): 2.047, 0.262, 0.242

22
C#C/C=N/Cc1ccc([N+](=O)[O-])cc1 C10H8N2O2
O -2.65 1.45 3.95
H -0.50 1.97 3.05
H 2.24 0.76 -2.71
N -2.73 0.55 3.13
H -0.64 -1.62 -0.35
C 0.51 -0.01 0.47
O -3.69 -0.21 3.02
C -1.60 0.35 2.21
H 0.82 -1.31 -6.17
C 1.31 -0.64 -4.06
H 2.38 -0.92 0.03
C -1.67 -0.66 1.27
C 1.69 -0.21 -0.44
C 1.66 -0.17 -2.76
H -2.55 -1.29 1.23
N 1.29 -0.79 -1.71
C 1.06 -0.98 -5.19
H 1.41 1.66 1.48
C 0.55 1.00 1.43
H 2.23 0.73 -0.57
C -0.61 -0.84 0.40
C -0.51 1.19 2.31